Electron affinities of radicals (computed, gas phase, 298.15 K, machine-learned potential, ±0.5 kcal/mol)

| radical | anion | electron affinity (kcal/mol) |
| --- | --- | --- |
| CCc1cc(C([NH])=O)ccn1 | CCc1cc(C([NH-])=O)ccn1 | 76.4 |
| CCc1cc(C[O])ccn1 | CCc1cc(C[O-])ccn1 | 55.0 |